Calculated conformers of C[S@](=O)[C@H]1CC[C@H](c2ccncc2)C1 (gas phase, atoms numbered as in the SMILES, hydrogens last, ±0.004 eV)

| conformer | shape | relative energy (eV) |
| --- | --- | --- |
| 1 | C1-S2-C4-C5 65°; C6-C7-C8-C9 126° | 0.000 |
| 2 | C1-S2-C4-C5 64°; C6-C7-C8-C9 -128° | 0.035 |
| 3 | C1-S2-C4-C5 65°; C6-C7-C8-C9 173° | 0.046 |
| 4 | C1-S2-C4-C5 173°; C6-C7-C8-C9 -97° | 0.060 |
| 5 | C1-S2-C4-C5 169°; C6-C7-C8-C9 -56° | 0.062 |